Conformers, computed (isolated molecules, atoms numbered as in the SMILES, hydrogens last, from a machine-learned potential, ±0.4 kJ/mol)

O=C(CB(O)O)/N=C/Br:

conformer: shape, relative energy (kJ/mol)
1: O1-C2-C3-B4 117°; C2-C3-B4-O5 -146°; C3-B4-O5-H12 -178°; C3-B4-O6-H13 -1°; O1-C2-N7-C8 43°; hydrogen bond O6-H···N7 2.04 Å, 0.00
2: O1-C2-C3-B4 37°; C2-C3-B4-O5 159°; C3-B4-O5-H12 178°; C3-B4-O6-H13 2°; O1-C2-N7-C8 60°; hydrogen bond O6-H···O1 1.96 Å, 0.53
3: O1-C2-C3-B4 115°; C2-C3-B4-O5 -143°; C3-B4-O5-H12 3°; C3-B4-O6-H13 -3°; O1-C2-N7-C8 41°; hydrogen bond O6-H···N7 2.05 Å, 11.25
4: O1-C2-C3-B4 -99°; C2-C3-B4-O5 -5°; C3-B4-O5-H12 179°; C3-B4-O6-H13 180°; O1-C2-N7-C8 64°, 21.40

O=C(CB(O)O)/N=C\Br:

1: O1-C2-C3-B4 45°; C2-C3-B4-O5 154°; C3-B4-O5-H12 178°; C3-B4-O6-H13 3°; O1-C2-N7-C8 -92°; hydrogen bond O6-H···O1 1.99 Å, 0.00
2: O1-C2-C3-B4 15°; C2-C3-B4-O5 171°; C3-B4-O5-H12 179°; C3-B4-O6-H13 1°; O1-C2-N7-C8 88°; hydrogen bond O6-H···O1 1.91 Å, 0.02
3: O1-C2-C3-B4 -32°; C2-C3-B4-O5 20°; C3-B4-O5-H12 -2°; C3-B4-O6-H13 3°; O1-C2-N7-C8 -87°; hydrogen bond O5-H···O1 1.94 Å, 13.41
4: O1-C2-C3-B4 0°; C2-C3-B4-O5 92°; C3-B4-O5-H12 -177°; C3-B4-O6-H13 177°; O1-C2-N7-C8 -90°, 31.10

CC(C)(C)CCc1c(C(C)(C)CN)c(CO)cc2ccccc12:

1: C1-C2-C5-C6 -62°; C2-C5-C6-C7 174°; C5-C6-C7-C8 107°; C7-C8-C9-C10 -175°; C8-C9-C12-N13 -54°, 0.00
2: C1-C2-C5-C6 -61°; C2-C5-C6-C7 179°; C5-C6-C7-C8 106°; C7-C8-C9-C10 174°; C8-C9-C12-N13 175°, 7.03
3: C1-C2-C5-C6 -62°; C2-C5-C6-C7 174°; C5-C6-C7-C8 98°; C7-C8-C9-C10 118°; C8-C9-C12-N13 -159°, 10.60
4: C1-C2-C5-C6 56°; C2-C5-C6-C7 174°; C5-C6-C7-C8 106°; C7-C8-C9-C10 -165°; C8-C9-C12-N13 -59°, 14.52
5: C1-C2-C5-C6 68°; C2-C5-C6-C7 -171°; C5-C6-C7-C8 -110°; C7-C8-C9-C10 -38°; C8-C9-C12-N13 -70°, 15.16

O=C(O)c1cnsc1/C=N\c1cn[nH]n1:

1: O1-C2-O3-H16 0°; O1-C2-C4-C5 -180°; S7-C8-C9-N10 -4°; C9-N10-C11-C12 -107°, 0.00
2: O1-C2-O3-H16 0°; O1-C2-C4-C5 178°; S7-C8-C9-N10 48°; C9-N10-C11-C12 -137°, 4.41
3: O1-C2-O3-H16 1°; O1-C2-C4-C5 0°; S7-C8-C9-N10 -57°; C9-N10-C11-C12 142°, 6.26
4: O1-C2-O3-H16 0°; O1-C2-C4-C5 179°; S7-C8-C9-N10 119°; C9-N10-C11-C12 147°, 7.53
5: O1-C2-O3-H16 1°; O1-C2-C4-C5 6°; S7-C8-C9-N10 -114°; C9-N10-C11-C12 -156°, 9.14

CP(C)c1cnsc1Br:

1: C1-P2-C4-C5 3°, 0.00
2: C1-P2-C4-C5 128°, 3.46

C[P@@](C/N=N/[C@H]1CCCCC[C@H]2OCC[C@H]12)n1cnnn1:

1: C1-P2-C3-N4 177°; P2-C3-N4-N5 -87°; N4-N5-C6-C7 137°; C1-P2-N17-C18 143°, 0.00
2: C1-P2-C3-N4 41°; P2-C3-N4-N5 106°; N4-N5-C6-C7 114°; C1-P2-N17-C18 155°, 0.74
3: C1-P2-C3-N4 173°; P2-C3-N4-N5 -130°; N4-N5-C6-C7 111°; C1-P2-N17-C18 133°, 2.75
4: C1-P2-C3-N4 50°; P2-C3-N4-N5 115°; N4-N5-C6-C7 124°; C1-P2-N17-C18 153°, 4.48
5: C1-P2-C3-N4 178°; P2-C3-N4-N5 111°; N4-N5-C6-C7 121°; C1-P2-N17-C18 137°, 6.12